## Conformers (computed, isolated molecules, atoms numbered as in the SMILES, hydrogens last, ±0.1 kcal/mol)

### NC/C=C\[C@@H]1C[C@H]1c1ccc([N+](=O)[O-])cc1

conformer	shape	ΔE (kcal/mol)
1	H17-N1-C2-C3 -66°; N1-C2-C3-C4 128°; C3-C4-C5-C6 -155°; C6-C7-C8-C9 29°; C10-C11-N12-O13 0°	0.00
2	H17-N1-C2-C3 64°; N1-C2-C3-C4 -122°; C3-C4-C5-C6 -153°; C6-C7-C8-C9 -153°; C10-C11-N12-O13 0°	0.02
3	H17-N1-C2-C3 64°; N1-C2-C3-C4 120°; C3-C4-C5-C6 -55°; C6-C7-C8-C9 34°; C10-C11-N12-O13 -1°	1.81
4	H17-N1-C2-C3 -177°; N1-C2-C3-C4 -126°; C3-C4-C5-C6 -74°; C6-C7-C8-C9 33°; C10-C11-N12-O13 180°	2.22

### C=C(/C=C/Cc1ccccc1)c1ccc(C)cc1

conformer	shape	ΔE (kcal/mol)
1	C1-C2-C3-C4 169°; C3-C4-C5-C6 -119°; C4-C5-C6-C7 -101°; C1-C2-C12-C13 127°	0.00
2	C1-C2-C3-C4 -170°; C3-C4-C5-C6 117°; C4-C5-C6-C7 94°; C1-C2-C12-C13 51°	0.06
3	C1-C2-C3-C4 170°; C3-C4-C5-C6 118°; C4-C5-C6-C7 117°; C1-C2-C12-C13 -52°	0.17
4	C1-C2-C3-C4 170°; C3-C4-C5-C6 119°; C4-C5-C6-C7 109°; C1-C2-C12-C13 126°	0.22
5	C1-C2-C3-C4 180°; C3-C4-C5-C6 0°; C4-C5-C6-C7 89°; C1-C2-C12-C13 90°	0.68

### C=C(/C=C\Cc1ccccc1)c1ccc(C)cc1

conformer	shape	ΔE (kcal/mol)
1	C1-C2-C3-C4 147°; C3-C4-C5-C6 109°; C4-C5-C6-C7 12°; C1-C2-C12-C13 134°	0.00
2	C1-C2-C3-C4 153°; C3-C4-C5-C6 117°; C4-C5-C6-C7 171°; C1-C2-C12-C13 -48°	0.01
3	C1-C2-C3-C4 -151°; C3-C4-C5-C6 126°; C4-C5-C6-C7 109°; C1-C2-C12-C13 -133°	0.47
4	C1-C2-C3-C4 -152°; C3-C4-C5-C6 130°; C4-C5-C6-C7 99°; C1-C2-C12-C13 45°	0.50
5	C1-C2-C3-C4 -149°; C3-C4-C5-C6 113°; C4-C5-C6-C7 95°; C1-C2-C12-C13 -132°	0.63

### CC(=O)NC[C@@H](C)[C@@H]1CC[C@H]2CCCCCC[C@H]2C1

conformer	shape	ΔE (kcal/mol)
1	C1-C2-N4-C5 179°; C2-N4-C5-C6 -109°; N4-C5-C6-C7 -63°; C5-C6-C8-C9 -174°; C6 on C8 equatorial; C12 on C11 equatorial; C17 on C18 axial	0.00
2	C1-C2-N4-C5 -178°; C2-N4-C5-C6 81°; N4-C5-C6-C7 64°; C5-C6-C8-C9 -69°; C6 on C8 equatorial; C12 on C11 equatorial; C17 on C18 axial	1.42
3	C1-C2-N4-C5 -177°; C2-N4-C5-C6 -166°; N4-C5-C6-C7 67°; C5-C6-C8-C9 73°; C6 on C8 equatorial; C12 on C11 equatorial; C17 on C18 axial	2.67
4	C1-C2-N4-C5 -179°; C2-N4-C5-C6 99°; N4-C5-C6-C7 -61°; C5-C6-C8-C9 -85°; C6 on C8 equatorial; C12 on C11 equatorial; C17 on C18 axial	3.08

### N#C[C@@H]1C[C@H]2CCCC[C@@H]21

conformer	shape	ΔE (kcal/mol)
1	C4 on C5 equatorial; C3 on C10 equatorial	0.00
2	differs in other angles	4.01

### N#C[C@@H]1C[C@H]2CCCC[C@H]21

conformer	shape	ΔE (kcal/mol)
1	differs in other angles	0.00
2	differs in other angles	0.89
3	differs in other angles	3.24